Enthalpies of isomers, computed (isolated molecules, 298.15 K)

C11H12O (±0.5 kcal/mol):

isomer: enthalpy above the lowest of these (kcal/mol)
- C=C(C)[C@@H]1O[C@H]1c1ccccc1: 0.0
- C=C[C@@H]1O[C@H]1Cc1ccccc1: 3.6
- C#CC/C=C/CO[C@@H](C#C)C=C: 89.9
- c1ccc([C@@H]2O[C@H]2C2CC2)cc1: 8.9
- C=C(Cc1ccccc1)[C@@H]1CO1: 5.2
- C#C[C@@H]1CC[C@@H](C#C)[C@@H](C=O)C1: 45.2
- C=C[C@@H]1O[C@H]1c1ccc(C)cc1: 1.2
- C=C(c1ccc(C)cc1)[C@@H]1CO1: 2.0

C5H9NO2S (±0.19 kcal/mol):

- NC(=O)[C@@H]1SCC[C@H]1O: 0.0
- NC(=O)[C@@H]1SCC[C@@H]1O: 0.2

C13H17NO2 (±0.3 kcal/mol):

- CC(C)(C)/C=N\OC(=O)Cc1ccccc1: 2.6
- CC(C)(C)/C=N/OC(=O)Cc1ccccc1: 0.0

C6H10O5S (±0.2 kcal/mol):

- CS(=O)(=O)[C@@H]1C[C@@H](CO)OC1=O: 0.0
- CS(=O)(=O)[C@@H]1C[C@H](CO)OC1=O: 1.8

C13H12N2O (±0.3 kcal/mol):

- CC(=O)C/C=C\C=N\c1ccc(C#N)cc1: 1.5
- CC(=O)C/C=C\C=N/c1ccc(C#N)cc1: 4.6
- CC(=O)C/C=C/C=N\c1ccc(C#N)cc1: 2.3
- CC(=O)C/C=C/C=N/c1ccc(C#N)cc1: 0.0

C8H14O5S (±0.6 kcal/mol):

- COC(=O)[C@@H]1C[C@@H](S(C)(=O)=O)C[C@@H]1O: 0.0
- COC(=O)[C@@H]1CCC[C@H](S(C)(=O)=O)O1: 12.7

C9H18OS (±0.5 kcal/mol):

- CCCC(=O)SCC(C)(C)C: 0.0
- COCC(C)(C)[C@@H]1CCCS1: 19.6
- CC[C@H]1CC[C@H]([S@@](C)=O)CC1: 20.1
- CC(C)(C)S[C@@H]1CCCOC1: 15.6

C8H17NSSi (±0.2 kcal/mol):

- C=C[C@@H](S/C=C\N)[Si](C)(C)C: 0.0
- C=C[C@@H](S/C=C/N)[Si](C)(C)C: 2.4